Isomers (computed, gas phase, 298.15 K)

C14H15N3OS2 (±0.04 eV)

isomer: ΔH relative to the lowest isomer listed (eV)
c1cnc2ncc(SC[C@]34CCOC[C@H]3CS4)nc2c1: 1.613
O=C(Nc1csc2ncccc12)[C@H]1C[C@H]2CCS[C@H]2N1: 0.000

C10H25N3OSi (±0.011 eV)

CN[C@H]1CC[C@H](N(O)[Si](C)(C)C)CCN1: 0.012
CN[C@H]1CC[C@@H](N(O)[Si](C)(C)C)CCN1: 0.000

C5H11ClN2S2 (±0.009 eV)

CS[C@H]1CC[C@@](Cl)(NN)S1: 0.016
CS[C@H]1CC[C@](Cl)(NN)S1: 0.000